**Calculated conformers (isolated molecules, atoms numbered as in the SMILES, hydrogens last, from a machine-learned potential, ±0.004 eV)**

**CO[C@@H](O)/C=C/C(=O)C(F)F**

conformer: shape, relative energy (eV)
1: C1-O2-C3-O4 66°; O2-C3-O4-H16 66°; O2-C3-C5-C6 1°; C5-C6-C7-O8 -1°; C6-C7-C9-F10 60°, 0.000
2: C1-O2-C3-O4 67°; O2-C3-O4-H16 66°; O2-C3-C5-C6 2°; C5-C6-C7-O8 179°; C6-C7-C9-F10 60°, 0.010
3: C1-O2-C3-O4 66°; O2-C3-O4-H16 61°; O2-C3-C5-C6 -138°; C5-C6-C7-O8 4°; C6-C7-C9-F10 59°, 0.012
4: C1-O2-C3-O4 66°; O2-C3-O4-H16 61°; O2-C3-C5-C6 -139°; C5-C6-C7-O8 -178°; C6-C7-C9-F10 59°, 0.021
5: C1-O2-C3-O4 69°; O2-C3-O4-H16 62°; O2-C3-C5-C6 128°; C5-C6-C7-O8 -2°; C6-C7-C9-F10 59°, 0.045

**CO[C@@H](O)/C=C\C(=O)C(F)F**

1: C1-O2-C3-O4 66°; O2-C3-O4-H16 -165°; O2-C3-C5-C6 166°; C5-C6-C7-O8 15°; C6-C7-C9-F10 -60°; hydrogen bond O4-H···O8 2.09 Å, 0.000
2: C1-O2-C3-O4 62°; O2-C3-O4-H16 64°; O2-C3-C5-C6 -57°; C5-C6-C7-O8 -35°; C6-C7-C9-F10 23°; hydrogen bond O4-H···O8 1.89 Å, 0.078
3: C1-O2-C3-O4 62°; O2-C3-O4-H16 65°; O2-C3-C5-C6 -55°; C5-C6-C7-O8 -39°; C6-C7-C9-F10 140°; hydrogen bond O4-H···O8 1.90 Å, 0.079
4: C1-O2-C3-O4 165°; O2-C3-O4-H16 -56°; O2-C3-C5-C6 105°; C5-C6-C7-O8 -13°; C6-C7-C9-F10 61°, 0.100

**CO[C@@H](O)/C=C/C(=O)[C@@H]1CO1**

1: C1-O2-C3-O4 66°; O2-C3-O4-H16 68°; O2-C3-C5-C6 -1°; C5-C6-C7-O8 3°; C6-C7-C9-C10 46°, 0.000
2: C1-O2-C3-O4 66°; O2-C3-O4-H16 62°; O2-C3-C5-C6 -138°; C5-C6-C7-O8 6°; C6-C7-C9-C10 47°, 0.020
3: C1-O2-C3-O4 67°; O2-C3-O4-H16 68°; O2-C3-C5-C6 3°; C5-C6-C7-O8 175°; C6-C7-C9-C10 138°, 0.122
4: C1-O2-C3-O4 -65°; O2-C3-O4-H16 -62°; O2-C3-C5-C6 -132°; C5-C6-C7-O8 173°; C6-C7-C9-C10 142°, 0.168
5: C1-O2-C3-O4 68°; O2-C3-O4-H16 60°; O2-C3-C5-C6 127°; C5-C6-C7-O8 172°; C6-C7-C9-C10 143°, 0.168

**CO[C@@H](O)/C=C/C(=O)[C@H]1CO1**

1: C1-O2-C3-O4 67°; O2-C3-O4-H16 68°; O2-C3-C5-C6 2°; C5-C6-C7-O8 -4°; C6-C7-C9-C10 -44°, 0.000
2: C1-O2-C3-O4 66°; O2-C3-O4-H16 63°; O2-C3-C5-C6 -139°; C5-C6-C7-O8 -3°; C6-C7-C9-C10 -45°, 0.004
3: C1-O2-C3-O4 68°; O2-C3-O4-H16 64°; O2-C3-C5-C6 3°; C5-C6-C7-O8 -172°; C6-C7-C9-C10 -144°, 0.122
4: C1-O2-C3-O4 65°; O2-C3-O4-H16 63°; O2-C3-C5-C6 -139°; C5-C6-C7-O8 -170°; C6-C7-C9-C10 -146°, 0.132
5: C1-O2-C3-O4 -66°; O2-C3-O4-H16 -61°; O2-C3-C5-C6 -130°; C5-C6-C7-O8 -174°; C6-C7-C9-C10 -140°, 0.151